Electron affinities of radicals, computed (isolated molecules, 298.15 K, machine-learned potential, ±0.5 kcal/mol)

radical: anion | electron affinity (kcal/mol)
[C]#Cc1cc(C=C)on1: [C-]#Cc1cc(C=C)on1 | 83.4
[C]#Cc1cc(C=O)on1: [C-]#Cc1cc(C=O)on1 | 89.3
[C]#Cc1cc(CN)no1: [C-]#Cc1cc(CN)no1 | 85.4
C#Cc1cc(C[NH])no1: C#Cc1cc(C[NH-])no1 | 31.0